# Reaction enthalpies from bond strengths, computed (isolated molecules, 298.15 K, bond dissociation enthalpies in kcal/mol, machine-learned potential, ±0.5 kcal/mol)

CC(C)(C)C1CCNC1 + chloromethane (CCl) → methane (C) + CC(C)(C)C1CCNC1Cl: ΔH -13.3 kcal/mol
  broken: H-C in CC(C)(C)C1CCNC1 90.8, C-Cl in chloromethane (CCl) 83.6
  formed: H-C in methane (C) 104.7, C-Cl in CC(C)(C)C1CCNC1Cl 83.0

NCc1ccccc1N + water (O) → hydroxylamine (NO) + Cc1ccccc1N: ΔH 41.2 kcal/mol
  broken: N-C in NCc1ccccc1N 75.6, O-H in water (O) 118.6
  formed: N-O in hydroxylamine (NO) 63.6, C-H in Cc1ccccc1N 89.4

N#CCCSCC1CO1 + hydrogen bromide (Br) → N#CCBr + CSCC1CO1: ΔH 11.1 kcal/mol
  broken: C-C in N#CCCSCC1CO1 76.2, Br-H in hydrogen bromide (Br) 87.2
  formed: C-Br in N#CCBr 58.0, C-H in CSCC1CO1 94.3